**Conformers, calculated (isolated molecules, atoms numbered as in the SMILES, hydrogens last, ±0.1 kcal/mol)**

CCc1ccccc1C(=O)OC:

conformer	shape	energy above the lowest (kcal/mol)
1	C1-C2-C3-C4 -91°; C7-C8-C9-O10 161°; C8-C9-O11-C12 178°	0.00
2	C1-C2-C3-C4 6°; C7-C8-C9-O10 165°; C8-C9-O11-C12 179°	1.14
3	C1-C2-C3-C4 107°; C7-C8-C9-O10 -25°; C8-C9-O11-C12 180°	1.19
4	C1-C2-C3-C4 -8°; C7-C8-C9-O10 23°; C8-C9-O11-C12 179°	2.24

CCc1ccccc1C(N)=O:

conformer	shape	energy above the lowest (kcal/mol)
1	C1-C2-C3-C4 -85°; C7-C8-C9-N10 -40°; C8-C9-N10-H21 -19°	0.00
2	C1-C2-C3-C4 11°; C7-C8-C9-N10 -41°; C8-C9-N10-H21 -174°	1.28
3	C1-C2-C3-C4 -76°; C7-C8-C9-N10 136°; C8-C9-N10-H21 -170°	1.96
4	C1-C2-C3-C4 24°; C7-C8-C9-N10 131°; C8-C9-N10-H21 -171°	2.86